## Electron affinities of radicals (calculated, isolated molecules, 298.15 K, ±0.5 kcal/mol)

| radical | anion | electron affinity (kcal/mol) |
| --- | --- | --- |
| [NH]C(=O)N1CCNC1 | [NH-]C(=O)N1CCNC1 | 60.4 |
| NC(=O)N1CC[N]C1 | NC(=O)N1CC[N-]C1 | 32.0 |
| [NH]C(=O)Nc1ccns1 | [NH-]C(=O)Nc1ccns1 | 78.2 |
| NC(=O)[N]c1ccns1 | NC(=O)[N-]c1ccns1 | 66.9 |
| [NH]C(=O)Nc1nnno1 | [NH-]C(=O)Nc1nnno1 | 87.3 |
| NC(=O)[N]c1nnno1 | NC(=O)[N-]c1nnno1 | 94.2 |
| [NH]C(=O)Oc1cnns1 | [NH-]C(=O)Oc1cnns1 | 93.0 |
| [NH]C(=O)SC1CC1S | [NH-]C(=O)SC1CC1S | 78.3 |
| NC(=O)SC1CC1[S] | NC(=O)SC1CC1[S-] | 51.5 |
| NC(=O)C1=C[N]N=N1 | NC(=O)c1c[n-]nn1 | 92.4 |
| [NH]C(=O)c1ccnnc1 | [NH-]C(=O)c1ccnnc1 | 83.6 |